# Proton affinities of CC=CC=CNC(C)=O (computed, gas phase, 298.15 K, ±2 kJ/mol)

ion formed          atom  proton affinity (kJ/mol)
CC=CC=CNC(C)=[OH+]  O     898